Calculated positions (Å), a relaxed molecule. Atoms in the order of the SMILES, hydrogens last

atom x y z
C1 -0.167 -1.566 2.559
C2 -1.051 -1.361 1.582
C3 -1.500 -0.007 1.131
C4 -1.018 0.405 -0.253
O5 -1.623 1.221 -0.929
N6 0.132 -0.179 -0.671
C7 0.764 0.241 -1.901
C8 1.591 1.489 -1.723
F9 2.642 1.221 -0.853
H10 0.132 -2.563 2.848
H11 0.271 -0.736 3.100
H12 -1.472 -2.213 1.060
H13 -2.587 0.059 1.099
H14 -1.149 0.757 1.826
H15 0.647 -0.743 -0.019
H16 1.394 -0.568 -2.265
H17 -0.017 0.440 -2.633
H18 2.018 1.814 -2.671
H19 0.994 2.290 -1.289

Bonds of each atom but hydrogen, with their lengths:
C1: C2 1.333, H10 1.080, H11 1.083
C2: C1 1.333, C3 1.496, H12 1.084
C3: C2 1.496, C4 1.522, H13 1.089, H14 1.091
C4: C3 1.522, O5 1.220, N6 1.356
O5: C4 1.220
N6: C4 1.356, C7 1.445, H15 1.004
C7: N6 1.445, C8 1.508, H16 1.088, H17 1.089
C8: C7 1.508, F9 1.390, H18 1.089, H19 1.089
F9: C8 1.390

Double bonds: C1=C2, C4=O5

SMILES: C=CCC(=O)NCCF